# Conformers, computed (isolated molecules, atoms numbered as in the SMILES, hydrogens last, ±0.004 eV)

## C=C[C@@H](F)C[C@H](C=C)SC

{"conformer": "1", "shape": "C1-C2-C3-F4 -3°; C2-C3-C5-C6 178°; C3-C5-C6-C7 -64°; C5-C6-C7-C8 126°; C5-C6-S9-C10 -171°", "energy_above_the_lowest_ev": 0.000}
{"conformer": "2", "shape": "C1-C2-C3-F4 128°; C2-C3-C5-C6 64°; C3-C5-C6-C7 -176°; C5-C6-C7-C8 -10°; C5-C6-S9-C10 62°", "energy_above_the_lowest_ev": 0.034}
{"conformer": "3", "shape": "C1-C2-C3-F4 -3°; C2-C3-C5-C6 -54°; C3-C5-C6-C7 -65°; C5-C6-C7-C8 135°; C5-C6-S9-C10 -173°", "energy_above_the_lowest_ev": 0.067}
{"conformer": "4", "shape": "C1-C2-C3-F4 -4°; C2-C3-C5-C6 177°; C3-C5-C6-C7 -70°; C5-C6-C7-C8 -18°; C5-C6-S9-C10 63°", "energy_above_the_lowest_ev": 0.069}
{"conformer": "5", "shape": "C1-C2-C3-F4 -3°; C2-C3-C5-C6 176°; C3-C5-C6-C7 -70°; C5-C6-C7-C8 115°; C5-C6-S9-C10 -71°", "energy_above_the_lowest_ev": 0.081}

## C=C[C@@H](F)C[C@H](C=C)c1ccc(C(F)(F)F)cc1

{"conformer": "1", "shape": "C1-C2-C3-F4 120°; C2-C3-C5-C6 65°; C3-C5-C6-C7 -178°; C5-C6-C7-C8 -3°; C5-C6-C9-C10 -117°", "energy_above_the_lowest_ev": 0.000}
{"conformer": "2", "shape": "C1-C2-C3-F4 123°; C2-C3-C5-C6 -180°; C3-C5-C6-C7 -67°; C5-C6-C7-C8 113°; C5-C6-C9-C10 -130°", "energy_above_the_lowest_ev": 0.011}
{"conformer": "3", "shape": "C1-C2-C3-F4 -4°; C2-C3-C5-C6 176°; C3-C5-C6-C7 -68°; C5-C6-C7-C8 112°; C5-C6-C9-C10 53°", "energy_above_the_lowest_ev": 0.011}
{"conformer": "4", "shape": "C1-C2-C3-F4 -3°; C2-C3-C5-C6 173°; C3-C5-C6-C7 -72°; C5-C6-C7-C8 -12°; C5-C6-C9-C10 76°", "energy_above_the_lowest_ev": 0.036}
{"conformer": "5", "shape": "C1-C2-C3-F4 -133°; C2-C3-C5-C6 -178°; C3-C5-C6-C7 -66°; C5-C6-C7-C8 113°; C5-C6-C9-C10 61°", "energy_above_the_lowest_ev": 0.048}

## C=C[C@@H](F)C[C@@H](C=C)c1ccc(Cl)cc1

{"conformer": "1", "shape": "C1-C2-C3-F4 -3°; C2-C3-C5-C6 179°; C3-C5-C6-C7 176°; C5-C6-C7-C8 3°; C5-C6-C9-C10 104°", "energy_above_the_lowest_ev": 0.000}
{"conformer": "2", "shape": "C1-C2-C3-F4 124°; C2-C3-C5-C6 -178°; C3-C5-C6-C7 173°; C5-C6-C7-C8 130°; C5-C6-C9-C10 -56°", "energy_above_the_lowest_ev": 0.016}
{"conformer": "3", "shape": "C1-C2-C3-F4 -134°; C2-C3-C5-C6 -176°; C3-C5-C6-C7 177°; C5-C6-C7-C8 3°; C5-C6-C9-C10 -75°", "energy_above_the_lowest_ev": 0.038}
{"conformer": "4", "shape": "C1-C2-C3-F4 124°; C2-C3-C5-C6 66°; C3-C5-C6-C7 66°; C5-C6-C7-C8 -120°; C5-C6-C9-C10 130°", "energy_above_the_lowest_ev": 0.051}
{"conformer": "5", "shape": "C1-C2-C3-F4 116°; C2-C3-C5-C6 73°; C3-C5-C6-C7 165°; C5-C6-C7-C8 130°; C5-C6-C9-C10 128°", "energy_above_the_lowest_ev": 0.095}

## C=C[C@@H](F)C[C@H](C=C)c1ccc(Cl)cc1

{"conformer": "1", "shape": "C1-C2-C3-F4 120°; C2-C3-C5-C6 65°; C3-C5-C6-C7 -178°; C5-C6-C7-C8 -3°; C5-C6-C9-C10 64°", "energy_above_the_lowest_ev": 0.000}
{"conformer": "2", "shape": "C1-C2-C3-F4 123°; C2-C3-C5-C6 65°; C3-C5-C6-C7 -179°; C5-C6-C7-C8 115°; C5-C6-C9-C10 55°", "energy_above_the_lowest_ev": 0.011}
{"conformer": "3", "shape": "C1-C2-C3-F4 -4°; C2-C3-C5-C6 176°; C3-C5-C6-C7 -67°; C5-C6-C7-C8 112°; C5-C6-C9-C10 -128°", "energy_above_the_lowest_ev": 0.016}
{"conformer": "4", "shape": "C1-C2-C3-F4 123°; C2-C3-C5-C6 -180°; C3-C5-C6-C7 -67°; C5-C6-C7-C8 113°; C5-C6-C9-C10 -129°", "energy_above_the_lowest_ev": 0.017}
{"conformer": "5", "shape": "C1-C2-C3-F4 -4°; C2-C3-C5-C6 175°; C3-C5-C6-C7 -72°; C5-C6-C7-C8 -11°; C5-C6-C9-C10 81°", "energy_above_the_lowest_ev": 0.038}